# Geometry (calculated, isolated molecules, Å, at the energy minimum)

## OC[C@@H]1C=CCC[C@@H]1S, C7H12OS

21
OC[C@@H]1C=CCC[C@@H]1S
O -1.78 2.51 0.11
C -0.94 1.76 0.97
C -0.79 0.31 0.51
C 0.20 -0.40 1.40
C 1.08 -1.31 0.96
C 1.16 -1.76 -0.47
C -0.05 -1.29 -1.27
C -0.40 0.16 -0.97
S 0.91 1.31 -1.51
H -1.24 2.78 -0.64
H 0.04 2.22 1.06
H -1.40 1.77 1.95
H -1.77 -0.16 0.61
H 0.18 -0.14 2.45
H 1.77 -1.75 1.67
H 1.24 -2.84 -0.51
H 2.08 -1.37 -0.92
H 0.13 -1.43 -2.33
H -0.92 -1.90 -1.00
H -1.25 0.46 -1.58
H 1.76 1.07 -0.50

Rotational constants (GHz): 1.951, 1.201, 0.923

## OC[C@@H]1C=CCC[C@@H]1c1ccc(F)cc1, C13H15FO

30
OC[C@@H]1C=CCC[C@@H]1c1ccc(F)cc1
O 0.87 -2.43 0.44
C 1.15 -1.63 -0.69
C -0.08 -0.90 -1.26
C 0.13 -0.64 -2.73
C 0.29 0.57 -3.27
C 0.29 1.83 -2.46
C 0.48 1.54 -0.97
C -0.46 0.41 -0.54
C -0.54 0.23 0.96
C 0.50 0.59 1.82
C 0.42 0.37 3.19
C -0.73 -0.22 3.70
F -0.82 -0.44 5.02
C -1.79 -0.59 2.88
C -1.68 -0.36 1.52
H 0.61 -1.86 1.17
H 1.94 -0.90 -0.47
H 1.54 -2.31 -1.44
H -0.91 -1.61 -1.15
H 0.15 -1.52 -3.37
H 0.41 0.66 -4.34
H -0.65 2.37 -2.62
H 1.08 2.49 -2.81
H 0.28 2.43 -0.38
H 1.52 1.25 -0.80
H -1.46 0.67 -0.88
H 1.39 1.05 1.42
H 1.22 0.64 3.86
H -2.66 -1.04 3.32
H -2.50 -0.64 0.87

Rotational constants (GHz): 1.326, 0.348, 0.317

## OC[C@@H]1C=CCC[C@H]1c1ccc(F)cc1, C13H15FO

30
OC[C@@H]1C=CCC[C@H]1c1ccc(F)cc1
O 0.63 -0.31 -2.89
C -0.62 -0.22 -2.23
C -0.60 0.75 -1.05
C -0.34 2.15 -1.56
C 0.54 2.99 -1.01
C 1.31 2.67 0.24
C 0.70 1.49 0.97
C 0.43 0.33 0.01
C 0.01 -0.93 0.72
C 0.70 -2.12 0.52
C 0.32 -3.30 1.16
C -0.77 -3.26 2.01
F -1.15 -4.38 2.64
C -1.49 -2.10 2.23
C -1.09 -0.94 1.58
H 0.89 0.59 -3.14
H -1.41 0.07 -2.93
H -0.84 -1.23 -1.88
H -1.60 0.72 -0.60
H -0.89 2.46 -2.44
H 0.69 3.97 -1.46
H 2.35 2.46 -0.02
H 1.33 3.55 0.89
H 1.35 1.15 1.78
H -0.24 1.80 1.44
H 1.36 0.12 -0.52
H 1.55 -2.14 -0.16
H 0.85 -4.22 1.01
H -2.33 -2.11 2.91
H -1.65 -0.03 1.75

Rotational constants (GHz): 1.226, 0.336, 0.298